# Isomers (calculated, gas phase, 298.15 K, ±1 kJ/mol)

## C6H4F3N3O

isomer	ΔH relative to the lowest isomer listed (kJ/mol)
O/N=C/c1ccnc(C(F)(F)F)n1	0
O/N=C\c1ccnc(C(F)(F)F)n1	11

## C7H10S2

isomer	ΔH relative to the lowest isomer listed (kJ/mol)
CS/C=C/C=C/C=C\S	0
CS/C=C/C=C/C=C/S	0
CS/C=C/C=C\C=C/S	6
CS/C=C/C=C\C=C\S	6

## C12H19N5S3

isomer	ΔH relative to the lowest isomer listed (kJ/mol)
C(=N\CCSc1nn[nH]n1)/[C@@H]1C[C@@H]2CCCSC[C@@H]2S1	0
C(=N/CCSc1nn[nH]n1)/[C@@H]1C[C@H]2CCCSC[C@H]2S1	9
C(=N/CCSc1nn[nH]n1)/[C@@H]1C[C@@H]2CCCSC[C@H]2S1	12
C(=N/CCSc1nn[nH]n1)/[C@@H]1C[C@H]2CCCSC[C@@H]2S1	25